Conformers of N#Cc1nc(OC(F)(F)F)c(C(F)(F)F)o1 (computed, isolated molecules, atoms numbered as in the SMILES, hydrogens last, from a machine-learned potential, ±0.004 eV)

conformer: shape | ΔE (eV)
- 1: N4-C5-O6-C7 9°; C5-O6-C7-F8 57°; C5-C11-C12-F13 6° | 0.000
- 2: N4-C5-O6-C7 84°; C5-O6-C7-F8 178°; C5-C11-C12-F13 -122° | 0.001
- 3: N4-C5-O6-C7 1°; C5-O6-C7-F8 -61°; C5-C11-C12-F13 -180° | 0.042